Proton affinities, calculated (isolated molecules, 298.15 K, ±2 kJ/mol):

**CC(=O)OC(C)N=[N+]=[N-]**

{"ion_formed": "CC(=[OH+])OC(C)N=[N+]=[N-]", "atom": "O", "proton_affinity_kj_per_mol": 830.1}

**COC(=O)C(=O)P(C)C**

{"ion_formed": "COC(=O)C(=O)[PH+](C)C", "atom": "P", "proton_affinity_kj_per_mol": 905.7}
{"ion_formed": "COC(=O)C(=[OH+])P(C)C", "atom": "O", "proton_affinity_kj_per_mol": 862.4}
{"ion_formed": "COC(=[OH+])C(=O)P(C)C", "atom": "O", "proton_affinity_kj_per_mol": 834.0}
{"ion_formed": "C[OH+]C(=O)C(=O)P(C)C", "atom": "O", "proton_affinity_kj_per_mol": 768.9}

**CC(=O)C(O)C(=O)CO**

{"ion_formed": "CC(=[OH+])C(O)C(=O)CO", "atom": "O", "proton_affinity_kj_per_mol": 833.6}
{"ion_formed": "CC(=O)C([OH2+])C(=O)CO", "atom": "O", "proton_affinity_kj_per_mol": 809.7}
{"ion_formed": "CC(=O)C(O)C(=[OH+])CO", "atom": "O", "proton_affinity_kj_per_mol": 801.0}

**C=CC1CC(C#N)CO1**

{"ion_formed": "C=CC1CC(C#N)C[OH+]1", "atom": "O", "proton_affinity_kj_per_mol": 800.7}
{"ion_formed": "C=CC1CC(C#[NH+])CO1", "atom": "N", "proton_affinity_kj_per_mol": 798.3}

**COCCCC[N+](=O)[O-]**

{"ion_formed": "C[OH+]CCCC[N+](=O)[O-]", "atom": "O", "proton_affinity_kj_per_mol": 859.0}

**CC=CCC(=O)OC**

{"ion_formed": "CC=CCC(=[OH+])OC", "atom": "O", "proton_affinity_kj_per_mol": 854.3}